## Effects of one substituent (calculated, isolated molecules, 298.15 K, ±2 kJ/mol)

### Bond dissociation enthalpy

| substituent | molecule | product | bond dissociation enthalpy (kJ/mol) |
| --- | --- | --- | --- |
| ethyl | CCc1ccc(SC)[nH]1 | CCc1[c]cc(SC)[nH]1 + [H] | 489 |
| isopropyl | CSc1ccc(C(C)C)[nH]1 | CSc1c[c]c(C(C)C)[nH]1 + [H] | 497 |
| phenyl | CSc1ccc(-c2ccccc2)[nH]1 | CSc1c[c]c(-c2ccccc2)[nH]1 + [H] | 497 |
| allyl | C=CCc1ccc(SC)[nH]1 | C=CCc1[c]cc(SC)[nH]1 + [H] | 498 |
| methyl | CSc1ccc(C)[nH]1 | CSc1c[c]c(C)[nH]1 + [H] | 498 |
| H | CSc1ccc[nH]1 | CSc1c[c]c[nH]1 + [H] | 499 |
| 2-thienyl | CSc1ccc(-c2cccs2)[nH]1 | CSc1c[c]c(-c2cccs2)[nH]1 + [H] | 499 |
| methylsulfinyl | CSc1ccc(S(C)=O)[nH]1 | CSc1c[c]c(S(C)=O)[nH]1 + [H] | 500 |
| acetamido | CSc1ccc(NC(C)=O)[nH]1 | CSc1c[c]c(NC(C)=O)[nH]1 + [H] | 501 |
| methoxy | COc1ccc(SC)[nH]1 | COc1[c]cc(SC)[nH]1 + [H] | 501 |
| hydroxy | CSc1ccc(O)[nH]1 | CSc1c[c]c(O)[nH]1 + [H] | 503 |
| trifluoromethyl | CSc1ccc(C(F)(F)F)[nH]1 | CSc1c[c]c(C(F)(F)F)[nH]1 + [H] | 503 |
| bromo | CSc1ccc(Br)[nH]1 | CSc1c[c]c(Br)[nH]1 + [H] | 504 |
| acetoxy | CSc1ccc(OC(C)=O)[nH]1 | CSc1c[c]c(OC(C)=O)[nH]1 + [H] | 504 |
| chloro | CSc1ccc(Cl)[nH]1 | CSc1c[c]c(Cl)[nH]1 + [H] | 504 |
| nitro | CSc1ccc([N+](=O)[O-])[nH]1 | CSc1c[c]c([N+](=O)[O-])[nH]1 + [H] | 507 |

### Proton affinity

| substituent | molecule | product | proton affinity (kJ/mol) |
| --- | --- | --- | --- |
| cyano | CC(=O)c1cnc(C#N)cn1 | CC(=O)c1c[nH+]c(C#N)cn1 | 820 |
| nitro | CC(=O)c1cnc([N+](=O)[O-])cn1 | CC(=O)c1c[nH+]c([N+](=O)[O-])cn1 | 821 |
| fluoro | CC(=O)c1cnc(F)cn1 | CC(=O)c1c[nH+]c(F)cn1 | 826 |
| trifluoromethyl | CC(=O)c1cnc(C(F)(F)F)cn1 | CC(=O)c1c[nH+]c(C(F)(F)F)cn1 | 837 |
| chloro | CC(=O)c1cnc(Cl)cn1 | CC(=O)c1c[nH+]c(Cl)cn1 | 848 |
| methylsulfonyl | CC(=O)c1cnc(S(C)(=O)=O)cn1 | CC(=O)c1c[nH+]c(S(C)(=O)=O)cn1 | 851 |
| bromo | CC(=O)c1cnc(Br)cn1 | CC(=O)c1c[nH+]c(Br)cn1 | 853 |
| hydroxy | CC(=O)c1cnc(O)cn1 | CC(=O)c1c[nH+]c(O)cn1 | 856 |
| formyl | CC(=O)c1cnc(C=O)cn1 | CC(=O)c1c[nH+]c(C=O)cn1 | 860 |
| carboxy | CC(=O)c1cnc(C(=O)O)cn1 | CC(=O)c1c[nH+]c(C(=O)O)cn1 | 866 |
| mercapto | CC(=O)c1cnc(S)cn1 | CC(=O)c1c[nH+]c(S)cn1 | 868 |
| carbamoyl | CC(=O)c1cnc(C(N)=O)cn1 | CC(=O)c1c[nH+]c(C(N)=O)cn1 | 871 |
| H | CC(=O)c1cnccn1 | CC(=O)c1c[nH+]ccn1 | 872 |
| methoxy | COc1cnc(C(C)=O)cn1 | COc1cnc(C(C)=O)c[nH+]1 | 876 |
| ethynyl | C#Cc1cnc(C(C)=O)cn1 | C#Cc1cnc(C(C)=O)c[nH+]1 | 878 |
| methylthio | CSc1cnc(C(C)=O)cn1 | CSc1cnc(C(C)=O)c[nH+]1 | 884 |
| vinyl | C=Cc1cnc(C(C)=O)cn1 | C=Cc1cnc(C(C)=O)c[nH+]1 | 888 |
| acetoxy | CC(=O)Oc1cnc(C(C)=O)cn1 | CC(=O)Oc1cnc(C(C)=O)c[nH+]1 | 889 |
| methoxycarbonyl | COC(=O)c1cnc(C(C)=O)cn1 | COC(=O)c1cnc(C(C)=O)c[nH+]1 | 891 |
| amino | CC(=O)c1cnc(N)cn1 | CC(=O)c1c[nH+]c(N)cn1 | 892 |
| ethyl | CCc1cnc(C(C)=O)cn1 | CCc1cnc(C(C)=O)c[nH+]1 | 895 |
| cyclopropyl | CC(=O)c1cnc(C2CC2)cn1 | CC(=O)c1c[nH+]c(C2CC2)cn1 | 897 |
| isopropyl | CC(=O)c1cnc(C(C)C)cn1 | CC(=O)c1c[nH+]c(C(C)C)cn1 | 899 |
| hydroxymethyl | CC(=O)c1cnc(CO)cn1 | CC(=O)c1c[nH+]c(CO)cn1 | 902 |
| phenyl | CC(=O)c1cnc(-c2ccccc2)cn1 | CC(=O)c1c[nH+]c(-c2ccccc2)cn1 | 905 |
| tert-butyl | CC(=O)c1cnc(C(C)(C)C)cn1 | CC(=O)c1c[nH+]c(C(C)(C)C)cn1 | 907 |
| benzyl | CC(=O)c1cnc(Cc2ccccc2)cn1 | CC(=O)c1c[nH+]c(Cc2ccccc2)cn1 | 918 |
| dimethylamino | CC(=O)c1cnc(N(C)C)cn1 | CC(=O)c1c[nH+]c(N(C)C)cn1 | 922 |
| aminomethyl | CC(=O)c1cnc(CN)cn1 | CC(=O)c1c[nH+]c(CN)cn1 | 927 |

| substituent | molecule | product | proton affinity (kJ/mol) |
| --- | --- | --- | --- |
| cyano | CN(Cc1ccccc1)C(=O)CC#N | CN(Cc1ccccc1)C(=[OH+])CC#N | 882 |
| nitro | CN(Cc1ccccc1)C(=O)C[N+](=O)[O-] | CN(Cc1ccccc1)C(=[OH+])C[N+](=O)[O-] | 890 |
| trifluoromethyl | CN(Cc1ccccc1)C(=O)CC(F)(F)F | CN(Cc1ccccc1)C(=[OH+])CC(F)(F)F | 895 |
| fluoro | CN(Cc1ccccc1)C(=O)CF | CN(Cc1ccccc1)C(=[OH+])CF | 908 |
| bromo | CN(Cc1ccccc1)C(=O)CBr | CN(Cc1ccccc1)C(=[OH+])CBr | 908 |
| chloro | CN(Cc1ccccc1)C(=O)CCl | CN(Cc1ccccc1)C(=[OH+])CCl | 909 |
| methylsulfonyl | CN(Cc1ccccc1)C(=O)CS(C)(=O)=O | CN(Cc1ccccc1)C(=[OH+])CS(C)(=O)=O | 911 |
| hydroxy | CN(Cc1ccccc1)C(=O)CO | CN(Cc1ccccc1)C(=[OH+])CO | 919 |
| H | CC(=O)N(C)Cc1ccccc1 | CC(=[OH+])N(C)Cc1ccccc1 | 923 |
| ethynyl | C#CCC(=O)N(C)Cc1ccccc1 | C#CCC(=[OH+])N(C)Cc1ccccc1 | 926 |
| methyl | CCC(=O)N(C)Cc1ccccc1 | CCC(=[OH+])N(C)Cc1ccccc1 | 926 |
| mercapto | CN(Cc1ccccc1)C(=O)CS | CN(Cc1ccccc1)C(=[OH+])CS | 927 |
| acetoxy | CC(=O)OCC(=O)N(C)Cc1ccccc1 | CC(=O)OCC(=[OH+])N(C)Cc1ccccc1 | 930 |
| ethyl | CCCC(=O)N(C)Cc1ccccc1 | CCCC(=[OH+])N(C)Cc1ccccc1 | 932 |
| carboxy | CN(Cc1ccccc1)C(=O)CC(=O)O | CN(Cc1ccccc1)C(=[OH+])CC(=O)O | 932 |
| formyl | CN(Cc1ccccc1)C(=O)CC=O | CN(Cc1ccccc1)C(=[OH+])CC=O | 933 |
| isopropyl | CC(C)CC(=O)N(C)Cc1ccccc1 | CC(C)CC(=[OH+])N(C)Cc1ccccc1 | 934 |
| vinyl | C=CCC(=O)N(C)Cc1ccccc1 | C=CCC(=[OH+])N(C)Cc1ccccc1 | 935 |
| methylthio | CSCC(=O)N(C)Cc1ccccc1 | CSCC(=[OH+])N(C)Cc1ccccc1 | 936 |
| tert-butyl | CN(Cc1ccccc1)C(=O)CC(C)(C)C | CN(Cc1ccccc1)C(=[OH+])CC(C)(C)C | 940 |
| phenyl | CN(Cc1ccccc1)C(=O)Cc1ccccc1 | CN(Cc1ccccc1)C(=[OH+])Cc1ccccc1 | 943 |
| methoxy | COCC(=O)N(C)Cc1ccccc1 | COCC(=[OH+])N(C)Cc1ccccc1 | 944 |
| acetyl | CC(=O)CC(=O)N(C)Cc1ccccc1 | CC(=O)CC(=[OH+])N(C)Cc1ccccc1 | 946 |
| hydroxymethyl | CN(Cc1ccccc1)C(=O)CCO | CN(Cc1ccccc1)C(=[OH+])CCO | 946 |
| cyclopropyl | CN(Cc1ccccc1)C(=O)CC1CC1 | CN(Cc1ccccc1)C(=[OH+])CC1CC1 | 946 |
| methoxycarbonyl | COC(=O)CC(=O)N(C)Cc1ccccc1 | COC(=O)CC(=[OH+])N(C)Cc1ccccc1 | 953 |
| carbamoyl | CN(Cc1ccccc1)C(=O)CC(N)=O | CN(Cc1ccccc1)C(=[OH+])CC(N)=O | 955 |
| acetamido | CC(=O)NCC(=O)N(C)Cc1ccccc1 | CC(=O)NCC(=[OH+])N(C)Cc1ccccc1 | 956 |
| amino | CN(Cc1ccccc1)C(=O)CN | CN(Cc1ccccc1)C(=[OH+])CN | 959 |
| dimethylamino | CN(C)CC(=O)N(C)Cc1ccccc1 | CN(C)CC(=[OH+])N(C)Cc1ccccc1 | 970 |
| aminomethyl | CN(Cc1ccccc1)C(=O)CCN | CN(Cc1ccccc1)C(=[OH+])CCN | 984 |